Bonds broken and formed, computed (gas phase, 298.15 K, bond dissociation enthalpies in kJ/mol, from a machine-learned potential, ±2 kJ/mol)

COCNC(=O)CF + ammonia (N) -> NCNC(=O)CF + methanol (CO); broken C-O in COCNC(=O)CF 345, N-H in ammonia (N) 449; formed C-N in NCNC(=O)CF 347, O-H in methanol (CO) 438; ΔH 794 - 785 = 9 kJ/mol

CC(=O)CC(=O)CP(C)C + hydrogen ([H][H]) -> CC(=O)CP(C)C + acetaldehyde (CC=O); broken C-C in CC(=O)CC(=O)CP(C)C 322, H-H in hydrogen ([H][H]) 435; formed C-H in CC(=O)CP(C)C 403, C-H in acetaldehyde (CC=O) 373; ΔH 757 - 776 = -19 kJ/mol

C=C(C)CS(C)=O + hydrogen chloride (Cl) -> C=C(C)Cl + dimethyl sulfoxide (CS(C)=O); broken C-C in C=C(C)CS(C)=O 415, Cl-H in hydrogen chloride (Cl) 431; formed C-Cl in C=C(C)Cl 393, C-H in dimethyl sulfoxide (CS(C)=O) 425; ΔH 846 - 818 = 28 kJ/mol